Computed geometry of C=CC[C@H]1CC[C@@H]1c1ccc(F)cc1, C13H15F (isolated molecules, Å, at the energy minimum)

Rotational constants (GHz): 1.099, 0.426, 0.350

29
C13H15F
H -0.5974 -1.6839 1.7415
H 0.8306 -1.5344 -0.0710
H -2.7008 -1.0809 2.9267
H 3.0542 1.3818 -0.6863
H 2.4311 -1.1743 -2.1938
C 1.2531 0.3103 -1.1149
H -0.5758 -0.8113 -2.6873
H 2.9561 -0.1986 0.0826
F -4.4741 0.5524 2.0033
H -1.7081 0.8708 -1.5039
C 2.0202 0.8340 2.3064
H 0.2223 -2.3536 -2.3281
C 2.3775 0.6937 -0.1704
C 0.2742 -0.8101 -0.6713
H 1.2865 2.2435 0.9539
C -1.2957 -0.9962 1.2832
C -1.9114 0.4356 -0.5341
H -3.7964 1.4717 -0.3098
H 1.5997 1.3256 3.1718
C -3.3392 0.2226 1.3610
H 1.7105 -0.0014 -3.3141
C -2.4654 -0.6649 1.9584
C -3.0857 0.7830 0.1223
H 0.6767 1.1966 -1.3948
H 2.5788 -0.0783 2.4736
C 0.2450 -1.2815 -2.1468
C 1.8592 1.3300 1.0808
C 1.5720 -0.5266 -2.3719
C -0.9978 -0.4557 0.0329